Conformers, computed (isolated molecules, atoms numbered as in the SMILES, hydrogens last, ±0.4 kJ/mol)

CC(C)/C(CC(F)F)=N\O

conformer: shape, energy above the lowest (kJ/mol)
1: C1-C2-C4-C5 -24°; C2-C4-C5-C6 -83°; C4-C5-C6-F7 69°; C4-N9-O10-H21 -177°, 0.00
2: C1-C2-C4-C5 -65°; C2-C4-C5-C6 -119°; C4-C5-C6-F7 -179°; C4-N9-O10-H21 -180°, 1.40
3: C1-C2-C4-C5 -116°; C2-C4-C5-C6 -81°; C4-C5-C6-F7 180°; C4-N9-O10-H21 -179°, 3.85
4: C1-C2-C4-C5 -28°; C2-C4-C5-C6 -76°; C4-C5-C6-F7 69°; C4-N9-O10-H21 -178°, 4.45
5: C1-C2-C4-C5 116°; C2-C4-C5-C6 -73°; C4-C5-C6-F7 62°; C4-N9-O10-H21 180°, 8.08

C(=N/c1cnc2cncnc2c1)/[C@H]1NCC[C@H]2c3n[nH]nc3[C@H]12

1: C1-N2-C3-C4 -112°; N2-C1-C13-N14 143°; C1 on C13 equatorial; C18 on C17 equatorial; C22 on C23 equatorial, 0.00
2: C1-N2-C3-C4 79°; N2-C1-C13-N14 142°; C1 on C13 equatorial; C18 on C17 equatorial; C22 on C23 equatorial, 0.72
3: C1-N2-C3-C4 -94°; N2-C1-C13-N14 148°; C1 on C13 equatorial; C18 on C17 equatorial; C22 on C23 equatorial, 3.81

C(=N/c1cnc2cncnc2c1)/[C@H]1NCC[C@@H]2c3n[nH]nc3[C@H]12

1: C1-N2-C3-C4 115°; N2-C1-C13-N14 165°, 0.00
2: C1-N2-C3-C4 -75°; N2-C1-C13-N14 163°, 0.16
3: C1-N2-C3-C4 -82°; N2-C1-C13-N14 135°, 0.82
4: C1-N2-C3-C4 122°; N2-C1-C13-N14 112°, 4.02
5: C1-N2-C3-C4 123°; N2-C1-C13-N14 107°, 5.03

C(=N\c1cnc2cncnc2c1)/[C@H]1NCC[C@H]2c3n[nH]nc3[C@@H]12

1: C1-N2-C3-C4 -132°; N2-C1-C13-N14 -130°, 0.00
2: C1-N2-C3-C4 -139°; N2-C1-C13-N14 3°, 1.29
3: C1-N2-C3-C4 138°; N2-C1-C13-N14 134°, 3.51
4: C1-N2-C3-C4 -133°; N2-C1-C13-N14 124°, 3.95